Computed enthalpies of homolysis (gas phase, 298.15 K, ±2 kJ/mol):

COc1ccc(O[N+](=O)[O-])cc1

| bond | radicals formed | enthalpy of homolysis (kJ/mol) |
| --- | --- | --- |
| C-H | COc1c[c]c(O[N+](=O)[O-])cc1 + hydrogen atom ([H]) | 480 |
| C-H | COc1[c]cc(O[N+](=O)[O-])cc1 + hydrogen atom ([H]) | 473 |
| C-O | methoxy radical (C[O]) + O=[N+]([O-])Oc1cc[c]cc1 | 429 |
| C-H | [CH2]Oc1ccc(O[N+](=O)[O-])cc1 + hydrogen atom ([H]) | 410 |
| C-O | COc1cc[c]cc1 + [O][N+](=O)[O-] | 398 |
| C-O | methyl radical ([CH3]) + [O]c1ccc(O[N+](=O)[O-])cc1 | 277 |
| N-O | COc1ccc([O])cc1 + O=[N+][O-] | 62 |

COc1ccc(P(=O)(OC)OC)cc1

| bond | radicals formed | enthalpy of homolysis (kJ/mol) |
| --- | --- | --- |
| C-H | COc1[c]cc(P(=O)(OC)OC)cc1 + hydrogen atom ([H]) | 481 |
| C-H | COc1c[c]c(P(=O)(OC)OC)cc1 + hydrogen atom ([H]) | 473 |
| O-P | COc1ccc([P](=O)OC)cc1 + methoxy radical (C[O]) | 458 |
| C-P | COc1cc[c]cc1 + CO[P](=O)OC | 442 |
| C-O | methoxy radical (C[O]) + COP(=O)(OC)c1cc[c]cc1 | 430 |
| C-H | [CH2]OP(=O)(OC)c1ccc(OC)cc1 + hydrogen atom ([H]) | 416 |
| C-H | [CH2]Oc1ccc(P(=O)(OC)OC)cc1 + hydrogen atom ([H]) | 410 |
| C-O | COc1ccc(P([O])(=O)OC)cc1 + methyl radical ([CH3]) | 377 |
| C-O | methyl radical ([CH3]) + COP(=O)(OC)c1ccc([O])cc1 | 281 |